## Enthalpies of isomers, computed (isolated molecules, 298.15 K, from a machine-learned potential, ±3 kJ/mol)

### C9H11N7O4S

isomer: relative enthalpy (kJ/mol)
NC(N)(C(=O)c1nnns1)c1cc(CC(=O)O)[nH]c1NO: 0.0
COc1nncc(O[C@@H](C)NS(=O)(=O)c2ccnnn2)n1: 106.6

### C14H19NSi

CCc1ccnc2ccc([Si](C)(C)C)cc12: 0.0
Cc1ccc(-c2ccc([Si](C)(C)C)[nH]2)cc1: 12.0
C[Si](C)(C)c1ccc(Cc2ccccc2)[nH]1: 29.9

### C9H12O2

CCOc1cccc(CO)c1: 0.0
CC(=O)OC1=C[C@@H]2CC[C@H]1C2: 4.1
CC(=O)[C@H]1C=C[C@@H](CO)C=C1: 51.8
C=C[C@@H](C)OC(=O)CC#CC: 140.7